## Tautomers, computed (gas phase, 298.15 K, ±3 kJ/mol)

{"tautomer_a": "COc1ccc(C(O)=C(O)CC=C(O)O)cc1", "tautomer_b": "COc1ccc(C(O)C(=O)CCC(=O)O)cc1", "delta_h_a_to_b_kj_per_mol": -125.8, "delta_g_a_to_b_kj_per_mol": -125.3, "b_at_equilibrium": ">99"}
{"tautomer_a": "COc1ccc(C(O)C(=O)CC=C(O)O)cc1", "tautomer_b": "COc1ccc(C(O)C(=O)CCC(=O)O)cc1", "delta_h_a_to_b_kj_per_mol": -92.0, "delta_g_a_to_b_kj_per_mol": -92.7, "b_at_equilibrium": ">99"}
{"tautomer_a": "COc1ccc(C(O)=C(O)CCC(=O)O)cc1", "tautomer_b": "COc1ccc(C(O)C(=O)CCC(=O)O)cc1", "delta_h_a_to_b_kj_per_mol": -34.1, "delta_g_a_to_b_kj_per_mol": -30.4, "b_at_equilibrium": ">99"}
{"tautomer_a": "COc1ccc(C(=O)C(O)CCC(=O)O)cc1", "tautomer_b": "COc1ccc(C(O)C(=O)CCC(=O)O)cc1", "delta_h_a_to_b_kj_per_mol": 18.9, "delta_g_a_to_b_kj_per_mol": 19.0, "b_at_equilibrium": "<1"}
{"tautomer_a": "CC(=O)CC(C)(C)C", "tautomer_b": "CC(O)=CC(C)(C)C", "delta_h_a_to_b_kj_per_mol": 51.3, "delta_g_a_to_b_kj_per_mol": 52.8, "b_at_equilibrium": "<1"}
{"tautomer_a": "C=C(O)CC(C)(C)C", "tautomer_b": "CC(O)=CC(C)(C)C", "delta_h_a_to_b_kj_per_mol": 3.0, "delta_g_a_to_b_kj_per_mol": 1.3, "b_at_equilibrium": 37}